Computed geometry of CS(=O)(=O)[C@H]1CCO[C@@H](OC(F)(F)F)[C@@H]1CCc1ccccc1, C15H19F3O4S (gas phase, Å, at the energy minimum)

42
CS(=O)(=O)[C@H]1CCO[C@@H](OC(F)(F)F)[C@@H]1CCc1ccccc1
F 1.2486 -1.2519 -3.9084
C -2.0000 2.2249 0.8699
O -0.9690 -0.3785 2.9890
O -0.5378 -2.8187 2.8757
H 2.0161 1.4545 1.3866
H 2.3169 0.7709 -0.9515
C -2.6929 1.7419 -1.7765
C 0.9026 -1.2572 1.3709
C -1.0044 2.2395 -0.1097
H -2.0573 -0.7342 0.4864
H 0.4054 1.2385 2.0524
C 0.9689 1.2833 1.1222
C 1.9420 -0.6176 -2.9778
C 0.4392 2.4436 0.2719
C 2.8168 -2.2600 0.1753
C -3.3249 1.9768 0.5316
H -2.7640 -2.0387 1.4744
H -1.5646 -2.4485 0.2245
C -1.3670 1.9930 -1.4333
H 0.7411 -2.7140 -0.2013
H 1.3670 -3.3667 1.3143
H -0.0990 -0.0885 -0.1356
H 0.5480 3.3693 0.8393
F 1.9461 0.6882 -3.2796
C 1.3897 -2.5059 0.6498
H -0.6038 1.9928 -2.2022
C -3.6758 1.7336 -0.7938
H 1.0348 2.5618 -0.6361
H 3.0549 -2.8899 -0.6818
F 3.2064 -1.0314 -3.0422
H 1.5704 -1.0321 2.2095
C -1.8731 -1.7001 0.9496
H 3.5259 -2.4702 0.9728
C 0.8447 -0.0638 0.4098
H -4.7065 1.5419 -1.0566
C 1.9545 -0.2062 -0.6392
H -1.7358 2.3927 1.9060
O 1.3645 -0.8604 -1.7912
H -4.0827 1.9717 1.3025
S -0.6505 -1.5481 2.2187
H -2.9544 1.5544 -2.8085
O 3.0591 -0.8906 -0.1782

Rotational constants (GHz): 0.287, 0.217, 0.152